Tautomers (calculated, gas phase, 298.15 K, from a machine-learned potential, ±2 kJ/mol)

tautomer A: tautomer B; ΔH (A to B) (kJ/mol); ΔG (A to B) (kJ/mol)
CN(C)C1CC(C(F)(F)F)CC=C1O: CN(C)C1CC(C(F)(F)F)CCC1=O; -18.8; -20.8
CN(C)C1=C(O)CCC(C(F)(F)F)C1: CN(C)C1CC(C(F)(F)F)CCC1=O; -8.7; -8.5
CN(C)C1CC(CN)CC=C1O: CN(C)C1CC(CN)CCC1=O; -26.3; -27.6
CN(C)C1=C(O)CCC(CN)C1: CN(C)C1CC(CN)CCC1=O; -16.3; -15.2
CN(C)C1=C(O)CCC(Cc2ccccc2)C1: CN(C)C1CC(Cc2ccccc2)CCC1=O; -13.7; -15.7
CN(C)C1CC(Cc2ccccc2)CC=C1O: CN(C)C1CC(Cc2ccccc2)CCC1=O; -23.3; -25.4
CN(C)C1CC(Cl)CC=C1O: CN(C)C1CC(Cl)CCC1=O; -28.2; -29.9
CN(C)C1=C(O)CCC(Cl)C1: CN(C)C1CC(Cl)CCC1=O; -15.3; -14.2